Calculated bond strengths of C=CC(OC(=O)CC(=C)C)c1ccc(F)cc1 (isolated molecules, 298.15 K, machine-learned potential, ±0.6 kcal/mol)

bond: radicals formed; bond dissociation enthalpy (kcal/mol)
C-F: C=CC(OC(=O)CC(=C)C)c1cc[c]cc1 + [F]; 126.7
C-H: C=CC(OC(=O)CC(=C)C)c1c[c]c(F)cc1 + [H]; 115.3
C-H: C=CC(OC(=O)CC(=C)C)c1[c]cc(F)cc1 + [H]; 113.3
C-H: [CH]=C(C)CC(=O)OC(C=C)c1ccc(F)cc1 + [H]; 112.4
C-H: [CH]=CC(OC(=O)CC(=C)C)c1ccc(F)cc1 + [H]; 112.0
C-H: C=[C]C(OC(=O)CC(=C)C)c1ccc(F)cc1 + [H]; 109.9
C-O: C=CC([O])c1ccc(F)cc1 + C=C(C)C[C]=O; 100.9
C-C: C=[C]CC(=O)OC(C=C)c1ccc(F)cc1 + [CH3]; 100.1
C-C: [CH2]C(=O)OC(C=C)c1ccc(F)cc1 + C=[C]C; 94.7
C-H: [CH2]C(=C)CC(=O)OC(C=C)c1ccc(F)cc1 + [H]; 88.8
C-C: C=C[CH]OC(=O)CC(=C)C + Fc1cc[c]cc1; 88.2
C-C: [CH]=C + C=C(C)CC(=O)O[CH]c1ccc(F)cc1; 88.0
C-H: C=CC(OC(=O)[CH]C(=C)C)c1ccc(F)cc1 + [H]; 83.6
C-H: C=C[C](OC(=O)CC(=C)C)c1ccc(F)cc1 + [H]; 82.9
C-C: C=CC(O[C]=O)c1ccc(F)cc1 + [CH2]C(=C)C; 80.1
C-O: C=C[CH]c1ccc(F)cc1 + C=C(C)CC([O])=O; 67.9